## Enthalpies of homolysis (computed, isolated molecules, 298.15 K, some bonds left out, ±0.02 eV)

### CC(=O)c1cc(Cc2ccccc2)[nH]n1

bond: radicals formed | enthalpy of homolysis (eV)
C-H: CC(=O)c1cc([CH]c2ccccc2)[nH]n1 + hydrogen atom ([H]) | 3.576
C-C: methyl radical ([CH3]) + O=[C]c1cc(Cc2ccccc2)[nH]n1 | 3.791
C-C: [CH2]c1cc(C(C)=O)n[nH]1 + phenyl radical ([c]1ccccc1) | 3.973
C-H: [CH2]C(=O)c1cc(Cc2ccccc2)[nH]n1 + hydrogen atom ([H]) | 4.159
C-C: CC(=O)c1c[c][nH]n1 + benzyl radical ([CH2]c1ccccc1) | 4.318
C-C: acetyl radical (C[C]=O) + [c]1cc(Cc2ccccc2)[nH]n1 | 4.524
N-H: CC(=O)C1=N[N]C(Cc2ccccc2)=C1 + hydrogen atom ([H]) | 4.632
C-H: CC(=O)c1cc(Cc2[c]cccc2)[nH]n1 + hydrogen atom ([H]) | 4.890
C-H: CC(=O)c1cc(Cc2c[c]ccc2)[nH]n1 + hydrogen atom ([H]) | 4.894
C-H: CC(=O)c1cc(Cc2cc[c]cc2)[nH]n1 + hydrogen atom ([H]) | 4.906
C-H: CC(=O)c1[c]c(Cc2ccccc2)[nH]n1 + hydrogen atom ([H]) | 5.284

### C=CC=Cc1ccc(O)c([N+](=O)[O-])n1

O-H: C=CC=Cc1ccc([O])c([N+](=O)[O-])n1 + hydrogen atom ([H]) | 3.974
C-H: C=[C]C=Cc1ccc(O)c([N+](=O)[O-])n1 + hydrogen atom ([H]) | 4.179
C-H: C=C[C]=Cc1ccc(O)c([N+](=O)[O-])n1 + hydrogen atom ([H]) | 4.459
C-H: C=CC=[C]c1ccc(O)c([N+](=O)[O-])n1 + hydrogen atom ([H]) | 4.731
C-H: [CH]=CC=Cc1ccc(O)c([N+](=O)[O-])n1 + hydrogen atom ([H]) | 4.864
C-H: C=CC=Cc1[c]cc(O)c([N+](=O)[O-])n1 + hydrogen atom ([H]) | 4.911
C-H: C=CC=Cc1c[c]c(O)c([N+](=O)[O-])n1 + hydrogen atom ([H]) | 4.995
C-C: [CH]=CC=C + O=[N+]([O-])c1n[c]ccc1O | 5.083
C-C: vinyl radical ([CH]=C) + [CH]=Cc1ccc(O)c([N+](=O)[O-])n1 | 5.086
C-O: C=CC=Cc1cc[c]c([N+](=O)[O-])n1 + hydroxyl radical ([OH]) | 5.089

### C=CCC(N)=NO

N-O: C=CCC(=[N])N + hydroxyl radical ([OH]) | 2.882
C-H: C=C[CH]C(N)=NO + hydrogen atom ([H]) | 3.603
C-C: allyl radical ([CH2]C=C) + N[C]=NO | 3.834
O-H: C=CCC(N)=N[O] + hydrogen atom ([H]) | 3.867
C-C: vinyl radical ([CH]=C) + [CH2]C(N)=NO | 3.970
N-H: C=CCC([NH])=NO + hydrogen atom ([H]) | 4.077
C-N: C=CC[C]=NO + amino radical ([NH2]) | 4.560
C-H: C=[C]CC(N)=NO + hydrogen atom ([H]) | 4.713
C-H: [CH]=CCC(N)=NO + hydrogen atom ([H]) | 4.849

### C=CCC(C#N)(OC)OC

C-C: allyl radical ([CH2]C=C) + CO[C](C#N)OC | 2.911
C-O: C=CC[C](C#N)OC + methoxy radical (C[O]) | 3.361
C-O: C=CCC([O])(C#N)OC + methyl radical ([CH3]) | 3.740
C-H: C=C[CH]C(C#N)(OC)OC + hydrogen atom ([H]) | 3.782
C-H: [CH2]OC(C#N)(CC=C)OC + hydrogen atom ([H]) | 4.232
C-C: vinyl radical ([CH]=C) + [CH2]C(C#N)(OC)OC | 4.448
C-H: C=[C]CC(C#N)(OC)OC + hydrogen atom ([H]) | 4.740
C-H: [CH]=CCC(C#N)(OC)OC + hydrogen atom ([H]) | 4.862
C-C: C=CC[C](OC)OC + [C]#N | 4.876

### COCC(=O)NCNC(C)=O

C-O: methoxy radical (C[O]) + [CH2]C(=O)NCNC(C)=O | 3.559
C-O: methyl radical ([CH3]) + CC(=O)NCNC(=O)C[O] | 3.644
C-C: [CH2]OC + CC(=O)NCN[C]=O | 3.719
C-H: CO[CH]C(=O)NCNC(C)=O + hydrogen atom ([H]) | 3.840
C-C: COCC(=O)NCN[C]=O + methyl radical ([CH3]) | 3.863
C-N: [CH2]NC(=O)COC + CC([NH])=O | 4.017
C-H: COCC(=O)N[CH]NC(C)=O + hydrogen atom ([H]) | 4.190
C-N: COCC([NH])=O + [CH2]NC(C)=O | 4.197
C-H: [CH2]OCC(=O)NCNC(C)=O + hydrogen atom ([H]) | 4.212
C-H: [CH2]C(=O)NCNC(=O)COC + hydrogen atom ([H]) | 4.262
C-N: COCC(=O)NC[NH] + acetyl radical (C[C]=O) | 4.278
C-N: COC[C]=O + CC(=O)NC[NH] | 4.383
N-H: COCC(=O)NC[N]C(C)=O + hydrogen atom ([H]) | 4.780
N-H: COCC(=O)[N]CNC(C)=O + hydrogen atom ([H]) | 4.944

### CC(c1ccccc1)c1cnsn1

C-C: methyl radical ([CH3]) + [CH](c1ccccc1)c1cnsn1 | 3.052
C-H: C[C](c1ccccc1)c1cnsn1 + hydrogen atom ([H]) | 3.576
C-C: C[CH]c1ccccc1 + [c]1cnsn1 | 4.014
C-H: [CH2]C(c1ccccc1)c1cnsn1 + hydrogen atom ([H]) | 4.451
C-H: CC(c1[c]cccc1)c1cnsn1 + hydrogen atom ([H]) | 4.883
C-H: CC(c1c[c]ccc1)c1cnsn1 + hydrogen atom ([H]) | 4.885
C-H: CC(c1ccccc1)c1[c]nsn1 + hydrogen atom ([H]) | 4.896
C-H: CC(c1cc[c]cc1)c1cnsn1 + hydrogen atom ([H]) | 4.901